**Enthalpies of isomers (calculated, isolated molecules, 298.15 K)**

C15H20N2O4 (±1.3 kJ/mol)

| isomer | relative enthalpy (kJ/mol) |
| --- | --- |
| O/N=C\[C@@H]1CCC[C@@H](/C=N/O)O[C@H]1OCc1ccccc1 | 6 |
| O/N=C/[C@@H]1CCC[C@@H](/C=N/O)[C@@H](OCc2ccccc2)O1 | 4 |
| O/N=C/[C@@H]1CCC[C@H](/C=N/O)O[C@@H]1OCc1ccccc1 | 3 |
| O/N=C/[C@@H]1CCC[C@@H](/C=N/O)[C@H](OCc2ccccc2)O1 | 0 |

C9H14N2O2 (±1 kJ/mol)

| isomer | relative enthalpy (kJ/mol) |
| --- | --- |
| C=C[C@@]12CC[C@H]1CN(C(N)=O)CO2 | 59 |
| C=C[C@@]12CC[C@@H]1CN(C(N)=O)CO2 | 0 |

C18H20N2 (±1.3 kJ/mol)

| isomer | relative enthalpy (kJ/mol) |
| --- | --- |
| C(=C/[C@@H]1CCC[C@H]2CC[C@@H]21)/c1nncc2ccccc12 | 28 |
| C(=C/[C@@H]1CCC[C@H]2CC[C@H]21)/c1nncc2ccccc12 | 9 |
| C(=C/[C@@H]1CCC[C@@H]2CC[C@@H]21)/c1nncc2ccccc12 | 3 |
| C(=C\[C@@H]1CCC[C@@H]2CC[C@@H]21)/c1nncc2ccccc12 | 0 |

C10H10BNO2 (±1 kJ/mol)

| isomer | relative enthalpy (kJ/mol) |
| --- | --- |
| N#Cc1ccc(C/C=C\B(O)O)cc1 | 3 |
| N#Cc1ccc(C/C=C/B(O)O)cc1 | 0 |

C17H34SSi (±1.2 kJ/mol)

| isomer | relative enthalpy (kJ/mol) |
| --- | --- |
| CC(C)(C)[C@@]12CCCC[C@@H]([Si](C)(C)C)[C@H]1CCCS2 | 57 |
| CC(C)(C)[C@@]12CCCC[C@@H]([Si](C)(C)C)[C@@H]1CCCS2 | 31 |
| CC(C)(C)[C@@]12CCCC[C@H]([Si](C)(C)C)[C@H]1CCCS2 | 21 |
| CC(C)(C)[C@@]12CCCC[C@H]([Si](C)(C)C)[C@@H]1CCCS2 | 0 |

C11H16O3 (±1 kJ/mol)

| isomer | relative enthalpy (kJ/mol) |
| --- | --- |
| COC[C@@H](O)[C@H](O)c1ccc(C)cc1 | 0 |
| COC[C@@H](O)[C@@H](O)c1ccc(C)cc1 | 0 |

C6H9NO3 (±0.8 kJ/mol)

| isomer | relative enthalpy (kJ/mol) |
| --- | --- |
| C/N=C(/C[C@@H]1CO1)C(=O)O | 16 |
| C/N=C(\C[C@@H]1CO1)C(=O)O | 0 |

C8H10ClNO3Si (±3 kJ/mol)

| isomer | relative enthalpy (kJ/mol) |
| --- | --- |
| O=[N+]([O-])c1ccc(CO[SiH2]CCl)cc1 | 4 |
| O=[N+]([O-])c1ccc([SiH2]OCCCl)cc1 | 0 |